**Geometry and vibrations (computed, gas phase, Å, at the energy minimum)**

CP(C)[C@@]1(C(=O)Oc2cc(CN)cc(CCO)c2)C[C@@]1(S)C#N, C16H21N2O3PS

Vibrational wavenumbers, cm⁻¹: 9, 25, 29, 37, 44, 56, 63, 75, 94, 102, 113, 128, 141, 153, 180, 192, 194, 207, 216, 230, 247, 260, 266, 267, 277, 287, 310, 329, 340, 372, 385, 403, 445, 448, 497, 511, 517, 550, 560, 573, 621, 640, 668, 690, 716, 727, 737, 792, 832, 844, 863, 876, 878, 891, 893, 898, 913, 918, 929, 939, 952, 973, 984, 996, 1017, 1018, 1037, 1061, 1090, 1092, 1093, 1120, 1164, 1172, 1183, 1184, 1195, 1226, 1235, 1279, 1308, 1321, 1326, 1336, 1344, 1353, 1367, 1389, 1419, 1426, 1462, 1466, 1476, 1478, 1479, 1483, 1488, 1498, 1511, 1515, 1641, 1656, 1666, 1800, 2281, 2692, 2997, 3016, 3030, 3039, 3047, 3058, 3100, 3109, 3117, 3124, 3132, 3143, 3144, 3186, 3188, 3189, 3246, 3506, 3596, 3817
Zero-point energy: 911.7 kJ/mol
Entropy at 298.15 K (vibrations below 60 cm^-1 counted as 60): 723.7 J/(mol K)
Rotational constants (GHz): 0.332, 0.133, 0.111

44
CP(C)[C@@]1(C(=O)Oc2cc(CN)cc(CCO)c2)C[C@@]1(S)C#N
H -3.2254 3.2756 -0.6720
H -0.1160 -0.0161 -4.5791
H -1.3957 1.2188 -5.0614
H 0.0253 1.0613 3.4775
C 1.5609 -0.9298 0.0345
H -1.6169 3.6697 -1.2701
C 3.3637 -2.4707 0.8529
C -0.4255 -0.4902 1.3484
H 0.8024 -0.5728 4.9240
H -2.9968 0.0248 -0.9216
C -0.2565 -0.4239 4.6915
C 0.0601 1.9298 -3.5476
H 2.1195 -0.7684 -0.8780
O -0.1474 0.5611 -0.7733
C 0.3314 -0.3191 0.2030
C 2.0503 -1.7527 1.0456
H 1.6953 -2.5631 2.9882
H 3.1610 -3.4623 0.4432
S 1.7526 1.6307 -3.0426
H -0.5502 -2.4513 4.0681
H 4.3942 -1.7656 2.4700
C -3.5115 0.4321 -1.7928
H 2.2755 1.7418 -4.2705
C 0.0621 -1.3064 2.3705
O -0.4956 0.9065 4.2696
H -1.3814 0.0081 1.4438
C -0.2456 3.3164 -3.8118
C -0.6819 0.8691 -4.3296
C -2.2842 2.8467 -1.0174
O -0.5609 -1.1661 -2.1737
H -1.8438 2.2494 -0.2222
H -1.7709 -1.3227 3.4744
H 3.9449 -1.9304 0.0982
N -0.4656 4.4335 -4.0227
C 1.2990 -1.9290 2.2062
H -0.8259 -0.5511 5.6099
P -2.6496 1.8774 -2.5275
N 4.0648 -2.6556 2.1194
H 4.8777 -3.2406 1.9864
H -4.5078 0.7543 -1.4919
H -3.6186 -0.3526 -2.5403
C -1.0191 1.0755 -2.8873
C -0.5442 0.0106 -1.9479
C -0.7036 -1.4526 3.6559

CP(C)[C@@]1(C(C)(C)C)CCCC[C@@H]2CCC[C@H]21, C16H31P

Vibrational wavenumbers, cm⁻¹: 67, 94, 114, 116, 150, 159, 195, 205, 218, 243, 252, 270, 283, 292, 300, 303, 310, 317, 336, 349, 369, 379, 388, 400, 412, 420, 427, 478, 513, 527, 554, 593, 683, 703, 709, 737, 784, 819, 837, 844, 858, 869, 882, 894, 907, 935, 946, 948, 955, 962, 964, 968, 976, 1000, 1021, 1032, 1046, 1059, 1068, 1084, 1091, 1109, 1127, 1148, 1168, 1199, 1227, 1236, 1248, 1251, 1258, 1272, 1280, 1302, 1313, 1318, 1321, 1332, 1334, 1339, 1354, 1357, 1374, 1376, 1385, 1397, 1398, 1401, 1402, 1428, 1465, 1472, 1480, 1486, 1488, 1490, 1493, 1497, 1498, 1501, 1503, 1504, 1505, 1516, 1524, 1525, 1534, 2990, 3004, 3009, 3021, 3026, 3030, 3030, 3031, 3034, 3036, 3036, 3037, 3054, 3061, 3062, 3082, 3086, 3096, 3096, 3099, 3099, 3104, 3106, 3109, 3121, 3123, 3128, 3132, 3148, 3164, 3166
Zero-point energy: 1166.8 kJ/mol
Entropy at 298.15 K (vibrations below 60 cm^-1 counted as 60): 551.9 J/(mol K)
Rotational constants (GHz): 0.518, 0.385, 0.359

48
CP(C)[C@@]1(C(C)(C)C)CCCC[C@@H]2CCC[C@H]21
C 2.7107 0.8095 -0.4730
C 0.6060 1.8584 1.5741
H -1.3221 -2.4562 3.0277
C -2.7625 -0.2449 -0.8933
C -0.3895 -3.1481 1.1680
C 1.4767 1.3207 -2.5282
H 0.7656 2.9352 1.6687
C 0.1562 0.2875 -0.5423
H 3.6266 0.7174 -1.0589
H -2.3525 -2.3929 1.6093
H 2.4757 1.4036 -2.9583
H 1.5922 1.4036 1.6179
H -0.9440 2.2179 -2.9959
H -2.9729 0.5439 -0.1694
H -1.9551 2.3898 -1.5493
H -2.7737 -1.2078 -0.3900
H 0.5453 -3.2954 1.7149
C 0.1348 -0.9129 0.4603
H -1.1516 1.7464 0.3808
H 2.8365 0.2001 0.4215
H 1.1332 -0.9448 0.9146
H 0.7047 -2.7345 -0.6668
C 1.9480 -1.0080 -1.9353
H 2.6160 1.8529 -0.1764
H 0.8153 0.9585 -3.3149
H 0.2519 1.7948 3.6877
H -1.7340 -0.2108 1.3621
C -1.3283 -2.2453 1.9585
H 0.7118 -0.5424 3.1025
C -0.8678 -0.7987 1.6594
H -0.9054 -0.3728 3.7596
C 1.5353 0.3452 -1.3433
C -0.0781 1.6181 0.2125
H 1.1637 2.3220 -2.2364
H -0.8100 -4.1314 0.9614
H -2.5931 1.6099 -2.9982
H -1.2088 1.7966 2.7189
C -0.1195 -2.3347 -0.0891
H 0.2013 2.4325 -0.4560
H 2.7824 -0.8457 -2.6197
H 2.2945 -1.6943 -1.1653
C -0.2808 -0.1260 2.8979
H -3.5660 -0.2460 -1.6313
C -1.7003 1.7374 -2.3843
P -1.2123 0.0365 -1.8529
H -0.9991 -2.3565 -0.7351
H 1.1382 -1.4748 -2.4937
C -0.1954 1.3867 2.7786

CP(C)[C@@]1(C(C)(C)C)CCCC[C@H]2CCC[C@@H]21, C16H31P

Vibrational wavenumbers, cm⁻¹: 78, 82, 108, 147, 157, 168, 200, 204, 226, 238, 244, 257, 264, 281, 290, 302, 304, 308, 328, 333, 341, 358, 366, 391, 413, 426, 444, 467, 509, 535, 561, 606, 682, 704, 714, 733, 792, 813, 831, 836, 866, 875, 879, 898, 906, 935, 940, 948, 949, 960, 962, 965, 979, 989, 1022, 1037, 1046, 1054, 1069, 1079, 1087, 1112, 1129, 1149, 1170, 1199, 1223, 1237, 1245, 1247, 1253, 1272, 1280, 1293, 1311, 1317, 1324, 1328, 1336, 1348, 1352, 1362, 1376, 1382, 1391, 1398, 1399, 1402, 1408, 1437, 1469, 1472, 1477, 1483, 1488, 1490, 1492, 1494, 1496, 1501, 1502, 1505, 1505, 1516, 1517, 1524, 1531, 2992, 3001, 3009, 3014, 3024, 3027, 3031, 3033, 3035, 3035, 3038, 3046, 3051, 3059, 3066, 3066, 3087, 3095, 3099, 3102, 3104, 3104, 3110, 3113, 3118, 3126, 3130, 3136, 3137, 3163, 3165
Zero-point energy: 1166.0 kJ/mol
Entropy at 298.15 K (vibrations below 60 cm^-1 counted as 60): 552.9 J/(mol K)
Rotational constants (GHz): 0.539, 0.383, 0.342

48
CP(C)[C@@]1(C(C)(C)C)CCCC[C@H]2CCC[C@@H]21
H 0.8066 -1.9880 -1.6329
H -2.8298 0.3894 1.8607
H 3.4203 0.6959 -1.8417
C 0.1829 2.7144 -2.0345
P -2.0732 -0.9219 -0.3532
C -0.7151 1.9614 -1.0630
H 0.1635 -2.2888 0.9557
C 2.6990 -1.1624 -1.0685
H 1.7190 -2.9763 -0.5293
C 2.4555 0.2077 -1.6816
H -1.1475 -1.5932 -2.5422
H -2.6112 -2.4517 -2.0945
H 1.4045 -1.1023 1.2050
H 0.3729 -1.0633 3.0570
C -0.6416 0.3701 1.7370
H -3.1052 -1.8205 1.6995
H -1.0676 -2.9498 -1.3920
H 2.0028 1.1204 0.1770
H 1.4380 0.9219 2.1295
H -0.8105 2.5563 -0.1559
H 0.2466 1.7711 3.0989
C -1.6536 -2.0900 -1.7170
H 1.9959 0.0951 -2.6701
H 3.2875 -1.0455 -0.1527
H -0.9317 -0.1541 3.7991
C -1.9969 1.0917 1.8415
C -0.3932 -0.3058 0.3170
C 0.6528 -1.4353 0.4826
C -0.6225 -0.6594 2.8827
H -3.4364 -2.7784 0.2636
C 1.5539 2.5599 -1.3808
H 3.3105 -1.7518 -1.7556
H 0.1696 2.2252 -3.0120
H 0.4898 2.2330 1.4194
H -0.0345 0.0984 -1.7376
C 0.0809 0.6685 -0.8075
H -1.3016 -1.4907 2.7217
C 1.5810 1.1176 -0.8255
H -1.8802 -2.9509 1.0793
H -1.7171 1.7648 -1.4410
H 1.6413 3.2788 -0.5631
H -0.1099 3.7535 -2.1776
C 1.4303 -1.9445 -0.7432
H -2.0223 1.6482 2.7804
C -2.6567 -2.2364 0.8009
C 0.4521 1.3849 2.0991
H -2.1808 1.7879 1.0299
H 2.3823 2.7450 -2.0647

CP(C)[C@@]1(C(C)(C)[Si](C)(C)C)C[C@@H](CN)[C@@H](O)C1, C14H32NOPSi

Vibrational wavenumbers, cm⁻¹: 56, 65, 72, 92, 95, 128, 136, 154, 162, 183, 190, 205, 206, 212, 218, 224, 227, 228, 235, 247, 258, 265, 271, 287, 289, 304, 326, 334, 344, 349, 363, 376, 385, 428, 464, 486, 603, 628, 642, 675, 684, 687, 694, 695, 701, 718, 762, 766, 773, 796, 840, 851, 857, 862, 865, 871, 880, 896, 905, 926, 950, 956, 966, 970, 983, 1010, 1030, 1037, 1063, 1074, 1120, 1139, 1151, 1185, 1198, 1213, 1227, 1249, 1278, 1281, 1283, 1291, 1308, 1315, 1318, 1337, 1339, 1373, 1388, 1396, 1399, 1421, 1426, 1455, 1457, 1461, 1464, 1465, 1469, 1472, 1474, 1480, 1482, 1484, 1492, 1498, 1500, 1508, 1512, 1519, 1523, 1656, 2992, 2999, 3021, 3021, 3023, 3025, 3030, 3031, 3039, 3048, 3062, 3063, 3070, 3082, 3089, 3095, 3098, 3102, 3104, 3110, 3110, 3114, 3122, 3124, 3126, 3133, 3136, 3144, 3168, 3509, 3586, 3593
Zero-point energy: 1169.1 kJ/mol
Entropy at 298.15 K (vibrations below 60 cm^-1 counted as 60): 656.7 J/(mol K)
Rotational constants (GHz): 0.507, 0.266, 0.231

50
CP(C)[C@@]1(C(C)(C)[Si](C)(C)C)C[C@@H](CN)[C@@H](O)C1
H 1.0248 -0.3877 2.5732
C -0.7293 2.9700 -0.4517
H -2.4970 -1.0829 4.6284
P -1.4175 -0.6045 -1.2748
H 2.4067 3.4903 -0.4139
H 1.8420 4.0891 -1.9700
C 0.1170 -2.1579 1.8647
H 1.4201 -0.6779 -2.5200
H 3.0150 1.2574 0.1111
C 0.0082 -0.5452 -0.0453
C 2.1551 0.7333 0.5259
H -1.6901 -0.0664 1.2584
O -1.1055 -2.8735 1.8977
H -0.9369 3.9041 -0.9794
H 2.5315 -1.1945 -1.2585
H 0.8369 1.3627 -3.7811
C 0.5446 -1.9371 0.4127
H 0.8761 -2.7279 2.4126
H -0.4127 3.2329 0.5591
H 2.7702 0.3441 -2.0589
H -2.1150 -2.7872 -0.3280
H -0.2058 -1.2438 4.4839
H 1.7254 1.3732 1.2977
H -3.3691 -1.9644 -1.2880
C 0.0838 1.8810 -3.1858
N -2.1111 -1.0099 3.6972
C 2.0048 -0.3331 -1.6739
H -0.5851 0.4341 4.1188
H -0.8682 1.3666 -3.3008
H -3.0383 -1.4567 0.3648
H -0.4148 1.1246 1.3483
H -1.6566 2.4020 -0.3930
H 2.9645 2.7368 -1.9089
C -0.6049 0.0576 1.2589
H 1.6329 -1.9590 0.3604
H -0.3233 -1.1043 -3.4249
C -0.7020 -0.5942 3.7609
H -1.7519 -2.0820 -3.1293
C 1.1612 0.3796 -0.5993
H -0.0231 2.8858 -3.6020
C -2.5791 -1.8283 -0.5482
Si 0.6032 2.0482 -1.3920
C 0.0018 -0.7370 2.4172
H 0.1839 -2.7623 -0.2012
H -2.6627 -0.3170 3.2083
C 2.1009 3.1849 -1.4149
H -1.6666 -2.4705 2.5806
C -0.8524 -1.6751 -2.6661
H -0.2303 -2.5093 -2.3386
H 2.5386 -0.1691 1.0077